## Conformers, computed (gas phase, atoms numbered as in the SMILES, hydrogens last, from a machine-learned potential, ±0.1 kcal/mol)

### C=C[C@]1(C#Cn2cc(F)cc2C(C)=O)CCC[C@@H](OC(F)(F)F)C1

| conformer | shape | ΔE (kcal/mol) |
| --- | --- | --- |
| 1 | C1-C2-C3-C4 -108°; C10-C11-C12-C13 1°; C17-C18-O19-C20 -128°; C18-O19-C20-F21 62°; C2 on C3 axial; C4 on C3 equatorial; O19 on C18 equatorial | 0.00 |
| 2 | C1-C2-C3-C4 -107°; C10-C11-C12-C13 1°; C17-C18-O19-C20 -131°; C18-O19-C20-F21 -176°; C2 on C3 axial; C4 on C3 equatorial; O19 on C18 equatorial | 0.19 |
| 3 | C1-C2-C3-C4 -112°; C10-C11-C12-C13 1°; C17-C18-O19-C20 -128°; C18-O19-C20-F21 63°; C2 on C3 axial; C4 on C3 equatorial; O19 on C18 equatorial | 0.28 |
| 4 | C1-C2-C3-C4 109°; C10-C11-C12-C13 2°; C17-C18-O19-C20 -127°; C18-O19-C20-F21 62°; C2 on C3 axial; C4 on C3 equatorial; O19 on C18 equatorial | 0.46 |

### C=C[C@]1(C#N)C[C@H](C(=O)c2cccc(C)c2)C[C@H]1/C=N/C1CCC1

| conformer | shape | ΔE (kcal/mol) |
| --- | --- | --- |
| 1 | C1-C2-C3-C4 -13°; C6-C7-C8-O9 -18°; C7-C8-C10-C11 0°; C17-C18-C19-N20 3°; C19-N20-C21-C22 -129° | 0.00 |
| 2 | C1-C2-C3-C4 0°; C6-C7-C8-O9 -16°; C7-C8-C10-C11 -179°; C17-C18-C19-N20 -127°; C19-N20-C21-C22 -136° | 0.21 |
| 3 | C1-C2-C3-C4 2°; C6-C7-C8-O9 -102°; C7-C8-C10-C11 4°; C17-C18-C19-N20 -133°; C19-N20-C21-C22 -137° | 0.67 |
| 4 | C1-C2-C3-C4 -124°; C6-C7-C8-O9 -14°; C7-C8-C10-C11 -180°; C17-C18-C19-N20 -120°; C19-N20-C21-C22 -131° | 0.68 |
| 5 | C1-C2-C3-C4 -113°; C6-C7-C8-O9 -8°; C7-C8-C10-C11 170°; C17-C18-C19-N20 6°; C19-N20-C21-C22 -127° | 1.49 |

### C=C[C@]1(C#N)C[C@H](C(=O)c2cccc(C)c2)C[C@H]1/C=N\C1CCC1

| conformer | shape | ΔE (kcal/mol) |
| --- | --- | --- |
| 1 | C1-C2-C3-C4 -2°; C6-C7-C8-O9 -20°; C7-C8-C10-C11 2°; C17-C18-C19-N20 -111°; C19-N20-C21-C22 176° | 0.00 |
| 2 | C1-C2-C3-C4 -1°; C6-C7-C8-O9 -18°; C7-C8-C10-C11 -176°; C17-C18-C19-N20 -114°; C19-N20-C21-C22 -82° | 0.06 |
| 3 | C1-C2-C3-C4 -3°; C6-C7-C8-O9 -99°; C7-C8-C10-C11 3°; C17-C18-C19-N20 -142°; C19-N20-C21-C22 -129° | 0.67 |
| 4 | C1-C2-C3-C4 -2°; C6-C7-C8-O9 -19°; C7-C8-C10-C11 3°; C17-C18-C19-N20 -115°; C19-N20-C21-C22 167° | 1.14 |
| 5 | C1-C2-C3-C4 122°; C6-C7-C8-O9 -14°; C7-C8-C10-C11 179°; C17-C18-C19-N20 -122°; C19-N20-C21-C22 179° | 1.42 |

### C=C[C@]1(C#N)CC[C@H]2O[C@H](B(O)O)S[C@@]2(Br)C1

| conformer | shape | ΔE (kcal/mol) |
| --- | --- | --- |
| 1 | C1-C2-C3-C4 -2°; O9-C10-B11-O12 162°; C10-B11-O12-H27 176°; C10-B11-O13-H28 0°; C2 on C3 equatorial; C4 on C3 axial; O9 on C8 equatorial; S14 on C15 axial; Br16 on C15 equatorial; hydrogen bond O13-H···O9 2.28 Å | 0.00 |
| 2 | C1-C2-C3-C4 174°; O9-C10-B11-O12 165°; C10-B11-O12-H27 -2°; C10-B11-O13-H28 0°; C2 on C3 equatorial; C4 on C3 axial; O9 on C8 equatorial; S14 on C15 axial; Br16 on C15 equatorial; hydrogen bond O13-H···O9 2.23 Å | 5.64 |
| 3 | C1-C2-C3-C4 177°; O9-C10-B11-O12 166°; C10-B11-O12-H27 175°; C10-B11-O13-H28 -177°; C2 on C3 equatorial; C4 on C3 axial; O9 on C8 equatorial; S14 on C15 axial; Br16 on C15 equatorial | 9.85 |

### C=C[C@]1(C#N)CC[C@H]2O[C@@H](B(O)O)S[C@]2(Br)C1

| conformer | shape | ΔE (kcal/mol) |
| --- | --- | --- |
| 1 | C1-C2-C3-C4 -2°; O9-C10-B11-O12 -162°; C10-B11-O12-H27 -176°; C10-B11-O13-H28 1°; C2 on C3 equatorial; C4 on C3 axial; O9 on C8 equatorial; S14 on C15 equatorial; Br16 on C15 axial | 0.00 |
| 2 | C1-C2-C3-C4 178°; O9-C10-B11-O12 20°; C10-B11-O12-H27 1°; C10-B11-O13-H28 -176°; C2 on C3 equatorial; C4 on C3 axial; O9 on C8 equatorial; S14 on C15 equatorial; Br16 on C15 axial | 2.93 |
| 3 | C1-C2-C3-C4 -3°; O9-C10-B11-O12 171°; C10-B11-O12-H27 -11°; C10-B11-O13-H28 7°; C2 on C3 equatorial; C4 on C3 axial; O9 on C8 equatorial; S14 on C15 equatorial; Br16 on C15 axial; hydrogen bond O13-H···O9 2.20 Å | 3.71 |

### C=C[C@]1(C#N)CC[C@@H]2O[C@H](B(O)O)S[C@]2(Br)C1

| conformer | shape | ΔE (kcal/mol) |
| --- | --- | --- |
| 1 | C1-C2-C3-C4 -2°; O9-C10-B11-O12 158°; C10-B11-O12-H27 -4°; C10-B11-O13-H28 -177°; C2 on C3 equatorial; C4 on C3 axial; O9 on C8 axial; S14 on C15 equatorial; Br16 on C15 axial | 0.00 |
| 2 | C1-C2-C3-C4 0°; O9-C10-B11-O12 -3°; C10-B11-O12-H27 1°; C10-B11-O13-H28 -1°; hydrogen bond O12-H···O9 2.20 Å | 1.43 |
| 3 | C1-C2-C3-C4 180°; O9-C10-B11-O12 157°; C10-B11-O12-H27 -3°; C10-B11-O13-H28 -177°; C2 on C3 equatorial; C4 on C3 axial; O9 on C8 axial; S14 on C15 equatorial; Br16 on C15 axial | 2.29 |
| 4 | C1-C2-C3-C4 171°; O9-C10-B11-O12 -24°; C10-B11-O12-H27 -176°; C10-B11-O13-H28 174°; C2 on C3 equatorial; C4 on C3 axial; O9 on C8 axial; S14 on C15 equatorial; Br16 on C15 axial | 4.16 |